## Computed proton affinity by substituent (isolated molecules, 298.15 K, machine-learned potential, ±0.7 kcal/mol)

| substituent | molecule | product | proton affinity (kcal/mol) |
| --- | --- | --- | --- |
| 4-(trifluoromethyl)phenyl | OCCc1cc(-c2ccc(C(F)(F)F)cc2)on1 | OCCc1cc(-c2ccc(C(F)(F)F)cc2)o[nH+]1 | 217.3 |
| silyl | OCCc1cc([SiH3])on1 | OCCc1cc([SiH3])o[nH+]1 | 217.6 |
| 2-furyl | OCCc1cc(-c2ccco2)on1 | OCCc1cc(-c2ccco2)o[nH+]1 | 220.8 |
| hydroxy | OCCc1cc(O)on1 | OCCc1cc(O)o[nH+]1 | 217.8 |
| tert-butyl | CC(C)(C)c1cc(CCO)no1 | CC(C)(C)c1cc(CCO)[nH+]o1 | 221.9 |